## Calculated bond strengths of CCCCc1cccc(SC)c1 (isolated molecules, 298.15 K, ±2 kJ/mol)

| bond | radicals formed | bond dissociation enthalpy (kJ/mol) |
| --- | --- | --- |
| C-S | CCCCc1cccc([S])c1 + [CH3] | 277 |
| C-C | [CH2]CC + [CH2]c1cccc(SC)c1 | 319 |
| C-S | CCCCc1c[c]ccc1 + C[S] | 357 |
| C-H | CCC[CH]c1cccc(SC)c1 + [H] | 364 |
| C-C | [CH2]C + [CH2]Cc1cccc(SC)c1 | 369 |
| C-C | [CH3] + [CH2]CCc1cccc(SC)c1 | 371 |
| C-H | [CH2]Sc1cccc(CCCC)c1 + [H] | 389 |
| C-H | C[CH]CCc1cccc(SC)c1 + [H] | 411 |
| C-H | CC[CH]Cc1cccc(SC)c1 + [H] | 412 |
| C-H | [CH2]CCCc1cccc(SC)c1 + [H] | 422 |
| C-C | [CH2]CCC + CSc1c[c]ccc1 | 426 |
| C-H | CCCCc1[c]c(SC)ccc1 + [H] | 465 |
| C-H | CCCCc1cc[c]c(SC)c1 + [H] | 467 |
| C-H | CCCCc1c[c]cc(SC)c1 + [H] | 470 |
| C-H | CCCCc1[c]ccc(SC)c1 + [H] | 472 |